Calculated tautomers (gas phase, 298.15 K, ±0.3 to 0.9 kcal/mol):

tautomer A                     tautomer B                          ΔH (A to B) (kcal/mol)  ΔG (A to B) (kcal/mol)  B at equilibrium (%)
Oc1cc(CSc2ccccc2Cl)cc2nncnc12  O=C1CC(CSc2ccccc2Cl)=Cc2nncnc21     15.7                    15.0                    <1
Oc1cc(CSc2ccccc2Cl)cc2nncnc12  O=c1cc(CSc2ccccc2Cl)cc2[nH]ncnc1-2  21.2                    20.5                    <1
Oc1cc(Cl)c(CNC2CCCNC2)s1       O=C1CC(Cl)=C(CNC2CCCNC2)S1          -4.9                    -5.4                    >99
Oc1cc(F)co1                    O=C1CC(F)=CO1                       -9.6                    -9.4                    >99